Computed bonds broken and formed (isolated molecules, 298.15 K, bond dissociation enthalpies in kJ/mol, machine-learned potential, ±2 kJ/mol):

CC(=O)OCOc1cccc(C(C)(C)C)c1 + bromine, BrBr → CC(=O)OCOc1cccc(Br)c1 + CC(C)(C)Br: ΔH -35 kJ/mol
  broken: C-C in CC(=O)OCOc1cccc(C(C)(C)C)c1 413, Br-Br in bromine, BrBr 192
  formed: C-Br in CC(=O)OCOc1cccc(Br)c1 343, C-Br in CC(C)(C)Br 297

N#CCOCCl + hydrogen fluoride, F → FCOCCl + hydrogen cyanide, C#N: ΔH 34 kJ/mol
  broken: C-C in N#CCOCCl 479, F-H in hydrogen fluoride, F 570
  formed: C-F in FCOCCl 487, C-H in hydrogen cyanide, C#N 528